## Calculated electron affinities of radicals (isolated molecules, 298.15 K, ±0.02 eV)

radical: anion; electron affinity (eV)
[O]Cc1ccc(Br)[nH]1: [O-]Cc1ccc(Br)[nH]1; 2.582
OCC1=CC=C(Br)[N]1: OCc1ccc(Br)[n-]1; 2.659
COC(=O)[C]1NC(=O)C1F: COC(=O)[C-]1NC(=O)C1F; 1.974
COC(=O)C1[N]C(=O)C1F: COC(=O)C1[N-]C(=O)C1F; 3.446
COC(=O)C1NC(=O)[C]1F: COC(=O)C1NC(=O)[C-]1F; 2.082
O=C([CH]Cc1ccccc1)c1ccccc1: O=C([CH-]Cc1ccccc1)c1ccccc1; 2.191
[CH2]C(=O)NC(CO)CO: [CH2-]C(=O)NC(CO)CO; 1.975
COC(=O)[CH]NC[N+](=O)[O-]: COC(=O)[CH-]NC[N+](=O)[O-]; 1.603